## Conformers, computed (isolated molecules, atoms numbered as in the SMILES, hydrogens last, ±0.4 kJ/mol)

### C[Si](C)(CO)c1ccc(N)c(C(N)=O)c1

| conformer | shape | relative energy (kJ/mol) |
| --- | --- | --- |
| 1 | C1-Si2-C4-O5 -59°; Si2-C4-O5-H24 176°; C1-Si2-C6-C7 -119°; C8-C9-N10-H27 19°; C9-C11-C12-N13 -162°; hydrogen bond N10-H···O14 1.92 Å | 0.00 |
| 2 | C1-Si2-C4-O5 -59°; Si2-C4-O5-H24 54°; C1-Si2-C6-C7 -65°; C8-C9-N10-H27 -164°; C9-C11-C12-N13 164°; hydrogen bond N10-H···O14 1.91 Å | 2.69 |
| 3 | C1-Si2-C4-O5 -169°; Si2-C4-O5-H24 58°; C1-Si2-C6-C7 -164°; C8-C9-N10-H27 -163°; C9-C11-C12-N13 161°; hydrogen bond N10-H···O14 1.93 Å | 2.92 |
| 4 | C1-Si2-C4-O5 -55°; Si2-C4-O5-H24 179°; C1-Si2-C6-C7 70°; C8-C9-N10-H27 -163°; C9-C11-C12-N13 162°; hydrogen bond N10-H···O14 1.93 Å | 3.11 |
| 5 | C1-Si2-C4-O5 55°; Si2-C4-O5-H24 -61°; C1-Si2-C6-C7 55°; C8-C9-N10-H27 -18°; C9-C11-C12-N13 162°; hydrogen bond N10-H···O14 1.93 Å | 6.71 |

### C[Si](C)(CO)c1cccc(Cl)c1C(F)(F)F

| conformer | shape | relative energy (kJ/mol) |
| --- | --- | --- |
| 1 | C1-Si2-C4-O5 -53°; Si2-C4-O5-H25 171°; C1-Si2-C6-C7 108°; C10-C12-C13-F14 -53° | 0.00 |
| 2 | C1-Si2-C4-O5 66°; Si2-C4-O5-H25 -175°; C1-Si2-C6-C7 -117°; C10-C12-C13-F14 -177° | 2.53 |
| 3 | C1-Si2-C4-O5 -54°; Si2-C4-O5-H25 52°; C1-Si2-C6-C7 108°; C10-C12-C13-F14 -54° | 2.56 |
| 4 | C1-Si2-C4-O5 -54°; Si2-C4-O5-H25 -52°; C1-Si2-C6-C7 125°; C10-C12-C13-F14 -72° | 6.69 |

### C[Si](C)(CO)c1occ(C(F)F)c1/N=C/c1ncnc(C#N)c1Br

| conformer | shape | relative energy (kJ/mol) |
| --- | --- | --- |
| 1 | C1-Si2-C4-O5 39°; Si2-C4-O5-H33 79°; C1-Si2-C6-O7 84°; C8-C9-C10-F11 116°; C9-C13-N14-C15 6°; hydrogen bond O5-H···N17 2.15 Å | 0.00 |
| 2 | C1-Si2-C4-O5 -176°; Si2-C4-O5-H33 -61°; C1-Si2-C6-O7 41°; C8-C9-C10-F11 -112°; C9-C13-N14-C15 -25°; hydrogen bond O5-H···N14 1.97 Å | 7.13 |
| 3 | C1-Si2-C4-O5 -157°; Si2-C4-O5-H33 175°; C1-Si2-C6-O7 29°; C8-C9-C10-F11 111°; C9-C13-N14-C15 133° | 13.51 |
| 4 | C1-Si2-C4-O5 33°; Si2-C4-O5-H33 -57°; C1-Si2-C6-O7 89°; C8-C9-C10-F11 10°; C9-C13-N14-C15 -134° | 17.00 |

### C[Si](C)(CO)n1nnc(C(=O)Nc2nnsn2)n1

| conformer | shape | relative energy (kJ/mol) |
| --- | --- | --- |
| 1 | C1-Si2-C4-O5 174°; Si2-C4-O5-H27 -68°; C1-Si2-N6-N7 48°; N8-C9-C10-O11 -180°; C9-C10-N12-C13 -179°; hydrogen bond O5-H···N18 2.17 Å | 0.00 |
| 2 | C1-Si2-C4-O5 -63°; Si2-C4-O5-H27 -177°; C1-Si2-N6-N7 39°; N8-C9-C10-O11 -179°; C9-C10-N12-C13 179° | 6.85 |
| 3 | C1-Si2-C4-O5 174°; Si2-C4-O5-H27 -68°; C1-Si2-N6-N7 48°; N8-C9-C10-O11 180°; C9-C10-N12-C13 -180°; hydrogen bond O5-H···N18 2.18 Å | 7.16 |
| 4 | C1-Si2-C4-O5 67°; Si2-C4-O5-H27 89°; C1-Si2-N6-N7 108°; N8-C9-C10-O11 179°; C9-C10-N12-C13 180° | 12.63 |
| 5 | C1-Si2-C4-O5 65°; Si2-C4-O5-H27 179°; C1-Si2-N6-N7 119°; N8-C9-C10-O11 0°; C9-C10-N12-C13 -180° | 12.82 |

### C[Si](C)(COC(=O)c1ccccc1)[C@@H]1C[C@@H]2OCC[C@@H]2CN1

| conformer | shape | relative energy (kJ/mol) |
| --- | --- | --- |
| 1 | C1-Si2-C4-O5 67°; Si2-C4-O5-C6 85°; C4-O5-C6-O7 9°; O5-C6-C8-C9 5°; C1-Si2-C14-C15 75°; Si2 on C14 equatorial; O17 on C16 equatorial; C19 on C20 axial | 0.00 |
| 2 | C1-Si2-C4-O5 180°; Si2-C4-O5-C6 160°; C4-O5-C6-O7 5°; O5-C6-C8-C9 -2°; C1-Si2-C14-C15 -176°; Si2 on C14 equatorial; O17 on C16 equatorial; C19 on C20 axial | 1.21 |
| 3 | C1-Si2-C4-O5 83°; Si2-C4-O5-C6 -83°; C4-O5-C6-O7 -1°; O5-C6-C8-C9 180°; C1-Si2-C14-C15 -174°; Si2 on C14 equatorial; O17 on C16 equatorial; C19 on C20 axial | 6.89 |
| 4 | C1-Si2-C4-O5 174°; Si2-C4-O5-C6 91°; C4-O5-C6-O7 2°; O5-C6-C8-C9 1°; C1-Si2-C14-C15 49° | 11.78 |
| 5 | C1-Si2-C4-O5 173°; Si2-C4-O5-C6 178°; C4-O5-C6-O7 0°; O5-C6-C8-C9 -1°; C1-Si2-C14-C15 54°; Si2 on C14 axial; O17 on C16 axial; C19 on C20 equatorial | 12.14 |

### C[Si](C)(COC(=O)c1ccccc1)[C@@H]1C[C@@H]2OCC[C@H]2CN1

| conformer | shape | relative energy (kJ/mol) |
| --- | --- | --- |
| 1 | C1-Si2-C4-O5 -176°; Si2-C4-O5-C6 -95°; C4-O5-C6-O7 -2°; O5-C6-C8-C9 -180°; C1-Si2-C14-C15 61°; Si2 on C14 equatorial; O17 on C16 equatorial; C19 on C20 equatorial; hydrogen bond N22-H···O7 2.14 Å | 0.00 |
| 2 | C1-Si2-C4-O5 -18°; Si2-C4-O5-C6 -78°; C4-O5-C6-O7 -2°; O5-C6-C8-C9 -1°; C1-Si2-C14-C15 171°; Si2 on C14 equatorial; O17 on C16 equatorial; C19 on C20 equatorial; hydrogen bond N22-H···O7 2.05 Å | 5.62 |
| 3 | C1-Si2-C4-O5 -161°; Si2-C4-O5-C6 -179°; C4-O5-C6-O7 2°; O5-C6-C8-C9 179°; C1-Si2-C14-C15 -155°; Si2 on C14 equatorial; O17 on C16 equatorial; C19 on C20 equatorial | 6.50 |
| 4 | C1-Si2-C4-O5 57°; Si2-C4-O5-C6 97°; C4-O5-C6-O7 2°; O5-C6-C8-C9 -177°; C1-Si2-C14-C15 170°; Si2 on C14 equatorial; O17 on C16 equatorial; C19 on C20 equatorial | 8.25 |
| 5 | C1-Si2-C4-O5 -57°; Si2-C4-O5-C6 -179°; C4-O5-C6-O7 -1°; O5-C6-C8-C9 1°; C1-Si2-C14-C15 -45°; Si2 on C14 equatorial; O17 on C16 equatorial; C19 on C20 equatorial | 10.20 |